## Conformers of C[S@@](=O)/C=C\C=N/[N+](=O)[O-] (computed, isolated molecules, atoms numbered as in the SMILES, hydrogens last, from a machine-learned potential, ±0.4 kJ/mol)

{"conformer": "1", "shape": "C1-S2-C4-C5 -121°; C4-C5-C6-N7 175°; C6-N7-N8-O9 -90°", "delta_e_kj_per_mol": 0.0}
{"conformer": "2", "shape": "C1-S2-C4-C5 110°; C4-C5-C6-N7 -168°; C6-N7-N8-O9 -96°", "delta_e_kj_per_mol": 7.7}
{"conformer": "3", "shape": "C1-S2-C4-C5 113°; C4-C5-C6-N7 -172°; C6-N7-N8-O9 -96°", "delta_e_kj_per_mol": 7.7}